Reaction enthalpies from bond strengths, calculated (isolated molecules, 298.15 K, bond dissociation enthalpies in kJ/mol, machine-learned potential, ±2 kJ/mol):

CCNS(=O)(=O)c1cccc(O)c1 + CCl -> CS(=O)(=O)c1cccc(O)c1 + CCNCl
Broken: S-N in CCNS(=O)(=O)c1cccc(O)c1 312, C-Cl in CCl 350
Formed: S-C in CS(=O)(=O)c1cccc(O)c1 301, N-Cl in CCNCl 250
ΔH = 662 - 551 = 111 kJ/mol

CC(=O)c1nccc(CN)n1 + BrBr -> NCBr + CC(=O)c1nccc(Br)n1
Broken: C-C in CC(=O)c1nccc(CN)n1 388, Br-Br in BrBr 192
Formed: C-Br in NCBr 285, C-Br in CC(=O)c1nccc(Br)n1 318
ΔH = 580 - 603 = -23 kJ/mol

C#CCNC(=O)OCC1CC1 + [H][H] -> C#CCNC(=O)O + CC1CC1
Broken: O-C in C#CCNC(=O)OCC1CC1 368, H-H in [H][H] 435
Formed: O-H in C#CCNC(=O)O 463, C-H in CC1CC1 412
ΔH = 803 - 875 = -72 kJ/mol